Bond dissociation enthalpies, computed (isolated molecules, 298.15 K, from a machine-learned potential, ±0.6 kcal/mol):

COC(=O)c1cc2cccc(C(C)C)c2[nH]1:

| bond | radicals formed | bond dissociation enthalpy (kcal/mol) |
| --- | --- | --- |
| C-O | [CH3] + CC(C)c1cccc2cc(C([O])=O)[nH]c12 | 89.5 |
| C-O | C[O] + CC(C)c1cccc2cc([C]=O)[nH]c12 | 101.1 |
| C-C | CO[C]=O + CC(C)c1cccc2c[c][nH]c12 | 117.0 |
| C-C | COC(=O)c1cc2ccc[c]c2[nH]1 + C[CH]C | 102.3 |
| C-C | C[CH]c1cccc2cc(C(=O)OC)[nH]c12 + [CH3] | 75.4 |
| C-H | [CH2]OC(=O)c1cc2cccc(C(C)C)c2[nH]1 + [H] | 99.6 |
| C-H | COC(=O)c1[c]c2cccc(C(C)C)c2[nH]1 + [H] | 120.5 |
| C-H | COC(=O)c1cc2[c]ccc(C(C)C)c2[nH]1 + [H] | 113.5 |
| C-H | COC(=O)c1cc2c[c]cc(C(C)C)c2[nH]1 + [H] | 112.9 |
| C-H | COC(=O)c1cc2cc[c]c(C(C)C)c2[nH]1 + [H] | 112.1 |
| C-H | COC(=O)c1cc2cccc([C](C)C)c2[nH]1 + [H] | 86.9 |
| C-H | [CH2]C(C)c1cccc2cc(C(=O)OC)[nH]c12 + [H] | 100.8 |
| N-H | COC(=O)C1=Cc2cccc(C(C)C)c2[N]1 + [H] | 95.3 |

COC(=O)c1cc2cccc(C(N)=O)c2[nH]1:

| bond | radicals formed | bond dissociation enthalpy (kcal/mol) |
| --- | --- | --- |
| C-O | [CH3] + NC(=O)c1cccc2cc(C([O])=O)[nH]c12 | 89.1 |
| C-O | C[O] + NC(=O)c1cccc2cc([C]=O)[nH]c12 | 100.9 |
| C-C | CO[C]=O + NC(=O)c1cccc2c[c][nH]c12 | 115.1 |
| C-C | COC(=O)c1cc2ccc[c]c2[nH]1 + N[C]=O | 105.5 |
| C-N | COC(=O)c1cc2cccc([C]=O)c2[nH]1 + [NH2] | 99.1 |
| C-H | [CH2]OC(=O)c1cc2cccc(C(N)=O)c2[nH]1 + [H] | 99.2 |
| C-H | COC(=O)c1[c]c2cccc(C(N)=O)c2[nH]1 + [H] | 120.8 |
| C-H | COC(=O)c1cc2[c]ccc(C(N)=O)c2[nH]1 + [H] | 113.3 |
| C-H | COC(=O)c1cc2c[c]cc(C(N)=O)c2[nH]1 + [H] | 113.4 |
| C-H | COC(=O)c1cc2cc[c]c(C(N)=O)c2[nH]1 + [H] | 111.1 |
| N-H | COC(=O)c1cc2cccc(C([NH])=O)c2[nH]1 + [H] | 110.7 |
| N-H | COC(=O)C1=Cc2cccc(C(N)=O)c2[N]1 + [H] | 95.8 |

COC(=O)c1cc2cccc(C=O)c2[nH]1:

| bond | radicals formed | bond dissociation enthalpy (kcal/mol) |
| --- | --- | --- |
| C-O | [CH3] + [O]C(=O)c1cc2cccc(C=O)c2[nH]1 | 89.7 |
| C-O | C[O] + O=[C]c1cc2cccc(C=O)c2[nH]1 | 101.2 |
| C-C | CO[C]=O + O=Cc1cccc2c[c][nH]c12 | 115.4 |
| C-C | COC(=O)c1cc2ccc[c]c2[nH]1 + [CH]=O | 104.2 |
| C-H | [CH2]OC(=O)c1cc2cccc(C=O)c2[nH]1 + [H] | 99.4 |
| C-H | COC(=O)c1[c]c2cccc(C=O)c2[nH]1 + [H] | 120.8 |
| C-H | COC(=O)c1cc2[c]ccc(C=O)c2[nH]1 + [H] | 113.2 |
| C-H | COC(=O)c1cc2c[c]cc(C=O)c2[nH]1 + [H] | 113.6 |
| C-H | COC(=O)c1cc2cc[c]c(C=O)c2[nH]1 + [H] | 113.7 |
| C-H | COC(=O)c1cc2cccc([C]=O)c2[nH]1 + [H] | 92.1 |
| N-H | COC(=O)C1=Cc2cccc(C=O)c2[N]1 + [H] | 101.5 |

COC(=O)c1cc2cccc(CN)c2[nH]1:

| bond | radicals formed | bond dissociation enthalpy (kcal/mol) |
| --- | --- | --- |
| C-O | [CH3] + NCc1cccc2cc(C([O])=O)[nH]c12 | 88.8 |
| C-O | C[O] + NCc1cccc2cc([C]=O)[nH]c12 | 100.6 |
| C-C | CO[C]=O + NCc1cccc2c[c][nH]c12 | 115.9 |
| C-C | COC(=O)c1cc2ccc[c]c2[nH]1 + [CH2]N | 99.5 |
| C-N | [CH2]c1cccc2cc(C(=O)OC)[nH]c12 + [NH2] | 74.6 |
| C-H | [CH2]OC(=O)c1cc2cccc(CN)c2[nH]1 + [H] | 99.0 |
| C-H | COC(=O)c1[c]c2cccc(CN)c2[nH]1 + [H] | 120.4 |
| C-H | COC(=O)c1cc2[c]ccc(CN)c2[nH]1 + [H] | 113.3 |
| C-H | COC(=O)c1cc2c[c]cc(CN)c2[nH]1 + [H] | 113.0 |
| C-H | COC(=O)c1cc2cc[c]c(CN)c2[nH]1 + [H] | 112.9 |
| C-H | COC(=O)c1cc2cccc([CH]N)c2[nH]1 + [H] | 82.9 |
| N-H | COC(=O)c1cc2cccc(C[NH])c2[nH]1 + [H] | 100.9 |
| N-H | COC(=O)C1=Cc2cccc(CN)c2[N]1 + [H] | 97.8 |

COC(=O)c1cc2cccc(CO)c2[nH]1:

| bond | radicals formed | bond dissociation enthalpy (kcal/mol) |
| --- | --- | --- |
| C-O | [CH3] + [O]C(=O)c1cc2cccc(CO)c2[nH]1 | 89.3 |
| C-O | C[O] + O=[C]c1cc2cccc(CO)c2[nH]1 | 100.9 |
| C-C | CO[C]=O + OCc1cccc2c[c][nH]c12 | 115.9 |
| C-C | COC(=O)c1cc2ccc[c]c2[nH]1 + [CH2]O | 102.6 |
| C-O | [CH2]c1cccc2cc(C(=O)OC)[nH]c12 + [OH] | 81.9 |
| C-H | [CH2]OC(=O)c1cc2cccc(CO)c2[nH]1 + [H] | 99.1 |
| C-H | COC(=O)c1[c]c2cccc(CO)c2[nH]1 + [H] | 120.5 |
| C-H | COC(=O)c1cc2[c]ccc(CO)c2[nH]1 + [H] | 113.4 |
| C-H | COC(=O)c1cc2c[c]cc(CO)c2[nH]1 + [H] | 113.2 |
| C-H | COC(=O)c1cc2cc[c]c(CO)c2[nH]1 + [H] | 113.0 |
| C-H | COC(=O)c1cc2cccc([CH]O)c2[nH]1 + [H] | 82.7 |
| O-H | COC(=O)c1cc2cccc(C[O])c2[nH]1 + [H] | 105.6 |
| N-H | COC(=O)C1=Cc2cccc(CO)c2[N]1 + [H] | 97.9 |

COC(=O)c1cc2cccc(Cl)c2[nH]1:

| bond | radicals formed | bond dissociation enthalpy (kcal/mol) |
| --- | --- | --- |
| C-O | [CH3] + [O]C(=O)c1cc2cccc(Cl)c2[nH]1 | 90.0 |
| C-O | C[O] + O=[C]c1cc2cccc(Cl)c2[nH]1 | 101.4 |
| C-C | CO[C]=O + Clc1cccc2c[c][nH]c12 | 116.3 |
| C-Cl | COC(=O)c1cc2ccc[c]c2[nH]1 + [Cl] | 98.5 |
| C-H | [CH2]OC(=O)c1cc2cccc(Cl)c2[nH]1 + [H] | 99.3 |
| C-H | COC(=O)c1[c]c2cccc(Cl)c2[nH]1 + [H] | 120.8 |
| C-H | COC(=O)c1cc2[c]ccc(Cl)c2[nH]1 + [H] | 113.9 |
| C-H | COC(=O)c1cc2c[c]cc(Cl)c2[nH]1 + [H] | 113.3 |
| C-H | COC(=O)c1cc2cc[c]c(Cl)c2[nH]1 + [H] | 114.7 |
| N-H | COC(=O)C1=Cc2cccc(Cl)c2[N]1 + [H] | 98.5 |

COC(=O)c1cc2cccc(F)c2[nH]1:

| bond | radicals formed | bond dissociation enthalpy (kcal/mol) |
| --- | --- | --- |
| C-O | [CH3] + [O]C(=O)c1cc2cccc(F)c2[nH]1 | 90.1 |
| C-O | C[O] + O=[C]c1cc2cccc(F)c2[nH]1 | 101.4 |
| C-C | CO[C]=O + Fc1cccc2c[c][nH]c12 | 116.4 |
| C-F | COC(=O)c1cc2ccc[c]c2[nH]1 + [F] | 125.9 |
| C-H | [CH2]OC(=O)c1cc2cccc(F)c2[nH]1 + [H] | 99.3 |
| C-H | COC(=O)c1[c]c2cccc(F)c2[nH]1 + [H] | 120.9 |
| C-H | COC(=O)c1cc2[c]ccc(F)c2[nH]1 + [H] | 114.2 |
| C-H | COC(=O)c1cc2c[c]cc(F)c2[nH]1 + [H] | 113.4 |
| C-H | COC(=O)c1cc2cc[c]c(F)c2[nH]1 + [H] | 115.4 |
| N-H | COC(=O)C1=Cc2cccc(F)c2[N]1 + [H] | 97.4 |

COC(=O)c1cc2cccc([N+](=O)[O-])c2[nH]1:

| bond | radicals formed | bond dissociation enthalpy (kcal/mol) |
| --- | --- | --- |
| C-O | [CH3] + [O]C(=O)c1cc2cccc([N+](=O)[O-])c2[nH]1 | 90.4 |
| C-O | C[O] + O=[C]c1cc2cccc([N+](=O)[O-])c2[nH]1 | 101.7 |
| C-C | CO[C]=O + O=[N+]([O-])c1cccc2c[c][nH]c12 | 115.5 |
| C-H | [CH2]OC(=O)c1cc2cccc([N+](=O)[O-])c2[nH]1 + [H] | 99.5 |
| C-H | COC(=O)c1[c]c2cccc([N+](=O)[O-])c2[nH]1 + [H] | 121.2 |
| C-H | COC(=O)c1cc2[c]ccc([N+](=O)[O-])c2[nH]1 + [H] | 113.7 |
| C-H | COC(=O)c1cc2c[c]cc([N+](=O)[O-])c2[nH]1 + [H] | 114.0 |
| C-H | COC(=O)c1cc2cc[c]c([N+](=O)[O-])c2[nH]1 + [H] | 115.8 |
| N-H | COC(=O)C1=Cc2cccc([N+](=O)[O-])c2[N]1 + [H] | 105.6 |
| C-N | COC(=O)c1cc2ccc[c]c2[nH]1 + O=[N+][O-] | 76.6 |